# Tautomers (calculated, isolated molecules, 298.15 K, ±0.3 to 0.9 kcal/mol)

tautomer A: tautomer B; ΔH (A to B) (kcal/mol); ΔG (A to B) (kcal/mol)
N=C1CC=C([N+](=O)[O-])O1: Nc1ccc([N+](=O)[O-])o1; -7.7; -7.6
NS(=O)(=O)C1=Cc2cncnc2C(Cc2ccsn2)C1=S: NS(=O)(=O)c1cc2cncnc2c(Cc2ccsn2)c1S; -17.3; -17.0
NS(=O)(=O)c1cc2cnc[nH]c-2c(Cc2ccsn2)c1=S: NS(=O)(=O)c1cc2cncnc2c(Cc2ccsn2)c1S; -7.4; -7.6
NS(=O)(=O)c1cc2c[nH]cnc-2c(Cc2ccsn2)c1=S: NS(=O)(=O)c1cc2cncnc2c(Cc2ccsn2)c1S; -16.9; -16.6
CSC1=C(O)CCC(=CO)C1: CSC1CC(C=O)CCC1=O; -12.1; -12.3
CSC1=C(O)CCC(C=O)C1: CSC1CC(C=O)CCC1=O; -4.0; -4.3
CSC1CC(=CO)CCC1=O: CSC1CC(C=O)CCC1=O; -7.5; -7.6
CSC1CC(=CO)CC=C1O: CSC1CC(C=O)CCC1=O; -15.6; -16.2
NC1CC(Cc2ccccc2)CCC1=C(O)O: NC1CC(Cc2ccccc2)CCC1C(=O)O; -22.7; -22.7
OCC=C(O)OO: O=C(CCO)OO; -28.4; -27.1
N#Cc1ccc(CC(=CO)c2cccs2)cc1: N#Cc1ccc(CC(C=O)c2cccs2)cc1; -3.9; -4.4
NC(F)(F)c1cnn[nH]1: NC(F)(F)c1c[nH]nn1; -1.9; -1.9
NC(F)(F)c1cn[nH]n1: NC(F)(F)c1c[nH]nn1; 2.3; 2.3
COCC=C(O)OCP(C)C: COCCC(=O)OCP(C)C; -24.1; -24.3